## Calculated geometry (isolated molecules, Å, at the energy minimum)

### C=CN[C@@H](S)C=C, C5H9NS

Rotational constants (GHz): 2.743, 1.716, 1.157

16
C5H9NS
C -1.76 1.79 0.03
C -1.34 0.88 -0.85
N -0.27 0.00 -0.73
C 0.33 -0.21 0.55
S -0.71 -1.17 1.74
C 1.64 -0.94 0.45
C 2.28 -1.21 -0.68
H -2.57 2.45 -0.23
H -1.30 1.93 1.00
H -1.85 0.79 -1.81
H -0.37 -0.85 -1.26
H 0.51 0.77 1.01
H -1.75 -0.33 1.69
H 2.05 -1.27 1.40
H 1.90 -0.88 -1.64
H 3.21 -1.74 -0.67

### O=C/C=C/[C@@H](O)c1ccco1, C8H8O3

Rotational constants (GHz): 2.820, 0.517, 0.459

19
C8H8O3
O 0.70 -3.84 2.49
C 1.00 -3.02 1.64
C 0.03 -2.25 0.85
C 0.47 -1.36 -0.04
C -0.41 -0.52 -0.90
O -1.76 -0.89 -0.69
C -0.19 0.93 -0.61
C 0.42 1.62 0.39
C 0.23 3.01 0.09
C -0.49 3.05 -1.06
O -0.75 1.79 -1.51
H 2.06 -2.81 1.42
H -1.02 -2.43 1.02
H 1.54 -1.22 -0.17
H -0.14 -0.69 -1.95
H -2.31 -0.28 -1.17
H 0.93 1.20 1.23
H 0.57 3.86 0.65
H -0.87 3.85 -1.67

### OCn1ccnn1, C3H5N3O

Rotational constants (GHz): 7.319, 2.058, 1.798

12
C3H5N3O
O -0.96 -1.19 -1.68
C -0.90 0.12 -1.20
N 0.02 0.26 -0.09
C -0.16 -0.02 1.22
C 1.08 0.17 1.77
N 1.94 0.53 0.79
N 1.30 0.58 -0.34
H -0.11 -1.40 -2.08
H -0.57 0.83 -1.96
H -1.90 0.37 -0.85
H -1.11 -0.31 1.62
H 1.39 0.07 2.79

### CC[C@@H]1c2cnncc2C[C@@H](CF)[C@H]1C#N, C12H14FN3

Rotational constants (GHz): 0.773, 0.410, 0.345

30
C12H14FN3
C 2.56 -1.92 0.16
C 1.86 -0.78 -0.57
C 0.33 -0.90 -0.60
C -0.27 0.20 -1.44
C -0.16 0.16 -2.84
N -0.61 1.09 -3.66
N -1.23 2.16 -3.14
C -1.37 2.25 -1.83
C -0.92 1.29 -0.91
C -1.16 1.46 0.57
C -0.28 0.54 1.40
C -0.72 0.55 2.85
F 0.15 -0.23 3.60
C -0.29 -0.88 0.81
C -1.66 -1.39 0.77
N -2.76 -1.75 0.73
H 2.23 -2.89 -0.22
H 2.37 -1.90 1.23
H 3.64 -1.86 0.02
H 2.20 -0.75 -1.61
H 2.15 0.18 -0.14
H 0.09 -1.86 -1.06
H 0.32 -0.68 -3.32
H -1.89 3.13 -1.48
H -2.21 1.24 0.77
H -0.99 2.50 0.85
H 0.75 0.89 1.36
H -1.72 0.13 2.96
H -0.70 1.56 3.25
H 0.28 -1.54 1.47

### CC(=O)O[C@@H]1CCC[C@@H]1F, C7H11FO2

Rotational constants (GHz): 2.708, 0.833, 0.792

21
C7H11FO2
C -1.12 3.29 -0.63
C -0.80 2.08 0.20
O -1.18 1.89 1.32
O -0.02 1.22 -0.48
C 0.33 0.03 0.22
C 1.43 -0.71 -0.53
C 1.36 -2.14 0.04
C -0.04 -2.26 0.69
C -0.78 -1.00 0.30
F -1.33 -1.16 -0.97
H -1.64 2.98 -1.53
H -1.73 3.98 -0.06
H -0.19 3.77 -0.94
H 0.64 0.28 1.23
H 2.40 -0.24 -0.40
H 1.19 -0.70 -1.59
H 1.50 -2.87 -0.75
H 2.14 -2.30 0.78
H 0.04 -2.31 1.77
H -0.60 -3.14 0.36
H -1.59 -0.71 0.97

### CC(=O)O[C@@H]1CCC[C@H]1F, C7H11FO2

Rotational constants (GHz): 2.523, 0.815, 0.793

21
C7H11FO2
C 0.77 1.78 2.56
C 1.16 1.29 1.20
O 1.99 1.78 0.49
O 0.45 0.19 0.87
C 0.75 -0.38 -0.43
C -0.02 0.34 -1.52
C -1.46 -0.19 -1.40
C -1.37 -1.49 -0.58
C 0.12 -1.76 -0.40
F 0.60 -2.44 -1.51
H 0.91 1.00 3.29
H 1.36 2.65 2.81
H -0.29 2.04 2.56
H 1.83 -0.40 -0.57
H 0.42 0.05 -2.48
H 0.06 1.42 -1.43
H -2.10 0.53 -0.90
H -1.89 -0.37 -2.39
H -1.84 -2.35 -1.06
H -1.82 -1.37 0.40
H 0.37 -2.33 0.49